## Tautomeric equilibria, calculated (isolated molecules, 298.15 K, ±3 kJ/mol)

tautomer A: tautomer B; ΔH (A to B) (kJ/mol); ΔG (A to B) (kJ/mol); B at equilibrium (%)
CC(=O)CNc1cccc(F)c1: CC(O)=CNc1cccc(F)c1; 30; 33; <1
CC(=O)CNc1cccc(F)c1: C=C(O)CNc1cccc(F)c1; 51; 56; <1
CC(=O)CNc1cccc(F)c1: CC(O)C=Nc1cccc(F)c1; 37; 40; <1
CC(=O)CNc1cccc(N(C)C)c1: C=C(O)CNc1cccc(N(C)C)c1; 45; 49; <1
CC(=O)CNc1cccc(N(C)C)c1: CC(O)=CNc1cccc(N(C)C)c1; 40; 38; <1
CC(=O)CNc1cccc(N(C)C)c1: CC(O)C=Nc1cccc(N(C)C)c1; 32; 34; <1
CC(=O)CNc1cccc(N)c1: CC(O)C=Nc1cccc(N)c1; 32; 35; <1
CC(=O)CNc1cccc(N)c1: CC(O)=CNc1cccc(N)c1; 46; 47; <1
CC(=O)CNc1cccc(N)c1: C=C(O)CNc1cccc(N)c1; 47; 52; <1
CC(=O)CNc1cccc(NC(C)=O)c1: C=C(O)Nc1cccc(N=CC(C)O)c1; 139; 144; <1
CC(=O)CNc1cccc(NC(C)=O)c1: C=C(O)CNc1cccc(N=C(C)O)c1; 96; 104; <1
CC(=O)CNc1cccc(NC(C)=O)c1: C=C(O)CNc1cccc(NC(C)=O)c1; 51; 56; <1
CC(=O)CNc1cccc(NC(C)=O)c1: CC(O)=CNc1cccc(N=C(C)O)c1; 77; 83; <1
CC(=O)CNc1cccc(OC(C)=O)c1: C=C(O)Oc1cccc(N=CC(C)O)c1; 143; 148; <1
CC(=O)CNc1cccc(OC(C)=O)c1: C=C(O)Oc1cccc(NCC(C)=O)c1; 102; 104; <1
CC(=O)CNc1cccc(OC(C)=O)c1: C=C(O)CNc1cccc(OC(C)=O)c1; 56; 59; <1
CC(=O)CNc1cccc(OC(C)=O)c1: C=C(O)CNc1cccc(OC(=C)O)c1; 155; 162; <1
CC(=O)CNc1cccc(S(C)(=O)=O)c1: CC(O)=CNc1cccc(S(C)(=O)=O)c1; 33; 36; <1
CC(=O)CNc1cccc(S(C)(=O)=O)c1: C=C(O)CNc1cccc(S(C)(=O)=O)c1; 54; 59; <1
CC(=O)CNc1cccc(S(C)(=O)=O)c1: CC(O)C=Nc1cccc(S(C)(=O)=O)c1; 38; 41; <1